**Isomers, computed (isolated molecules, 298.15 K, ±0.3 kcal/mol)**

**C11H21Br**

| isomer | ΔH relative to the lowest isomer listed (kcal/mol) |
| --- | --- |
| CC(C)(C)[C@@H]1CCC[C@H](Br)CC1 | 0.6 |
| CC(C)(C)[C@@H]1CCC[C@@H](Br)CC1 | 0.0 |

**C5H9ClO**

| isomer | ΔH relative to the lowest isomer listed (kcal/mol) |
| --- | --- |
| OC[C@@H](Cl)C1CC1 | 18.4 |
| C[C@@H](C=O)CCCl | 1.4 |
| CC(C)(C=O)CCl | 0.0 |

**C8H10S**

| isomer | ΔH relative to the lowest isomer listed (kcal/mol) |
| --- | --- |
| C#C/C(=C/SC)C1CC1 | 60.0 |
| CC#C[C@@H]1C[C@H]1/C=C\S | 55.8 |
| C#C[C@@H]1CCC=C[C@@H]1S | 35.0 |
| SC1=C[C@@H]2C=CC[C@H]1C2 | 10.9 |
| Cc1ccc(C2CC2)s1 | 9.0 |
| C=Cc1ccc(CC)s1 | 0.0 |

**C16H29NOS**

| isomer | ΔH relative to the lowest isomer listed (kcal/mol) |
| --- | --- |
| C1CCC(CS[C@@H]2COCCC[C@@H]3NCC[C@@H]32)CC1 | 9.0 |
| C1CCC(CS[C@@H]2COCCC[C@H]3NCC[C@H]32)CC1 | 1.5 |
| C1CCC(CS[C@@H]2COCCC[C@H]3NCC[C@@H]32)CC1 | 0.3 |
| C1CCC(CS[C@@H]2COCCC[C@@H]3NCC[C@H]32)CC1 | 0.0 |

**C10H18FNO4S**

| isomer | ΔH relative to the lowest isomer listed (kcal/mol) |
| --- | --- |
| C[C@@H](CF)[C@@]1(C=O)CC[C@@H](OCS(N)(=O)=O)C1 | 3.6 |
| C[C@@H](CF)[C@]1(C=O)CC[C@H](OCS(N)(=O)=O)C1 | 3.6 |
| C[C@@H](CF)[C@@]1(C=O)CC[C@H](OCS(N)(=O)=O)C1 | 0.3 |
| C[C@@H](CF)[C@]1(C=O)CC[C@@H](OCS(N)(=O)=O)C1 | 0.0 |

**C3H8O2Si**

| isomer | ΔH relative to the lowest isomer listed (kcal/mol) |
| --- | --- |
| OOC/C=C/[SiH3] | 86.9 |
| [SiH3][C@@H]1COCO1 | 31.5 |
| CCO[SiH2]C=O | 0.0 |